**Conformers, calculated (isolated molecules, atoms numbered as in the SMILES, hydrogens last, ±0.004 eV)**

**C[C@H](c1nccc2ccccc12)[C@H]1C[C@@H]2CCC[C@]2(F)CN1CN**

conformer: shape | relative energy (eV)
1: C1-C2-C3-N4 -66°; C1-C2-C13-C14 179°; C21-N22-C23-N24 148°; N22-C23-N24-H49 70°; C2 on C13 axial; C16 on C15 equatorial; C18 on C19 axial; F20 on C19 equatorial; C23 on N22 axial | 0.000
2: C1-C2-C3-N4 -64°; C1-C2-C13-C14 -178°; C21-N22-C23-N24 -79°; N22-C23-N24-H49 70°; C2 on C13 axial; C16 on C15 equatorial; C18 on C19 axial; F20 on C19 equatorial; C23 on N22 equatorial | 0.006
3: C1-C2-C3-N4 -35°; C1-C2-C13-C14 75°; C21-N22-C23-N24 73°; N22-C23-N24-H49 42° | 0.024
4: C1-C2-C3-N4 -69°; C1-C2-C13-C14 177°; C21-N22-C23-N24 66°; N22-C23-N24-H49 46°; C2 on C13 axial; C16 on C15 equatorial; C18 on C19 axial; F20 on C19 equatorial; C23 on N22 axial | 0.064

**C[C@H](c1nccc2ccccc12)[C@@H]1C[C@H]2CCC[C@]2(F)CN1CN**

1: C1-C2-C3-N4 -62°; C1-C2-C13-C14 -53°; C21-N22-C23-N24 -147°; N22-C23-N24-H49 -66°; C2 on C13 axial; C16 on C15 equatorial; C18 on C19 equatorial; F20 on C19 axial; C23 on N22 axial | 0.000
2: C1-C2-C3-N4 -62°; C1-C2-C13-C14 -57°; C21-N22-C23-N24 89°; N22-C23-N24-H49 169°; C2 on C13 axial; C16 on C15 equatorial; C18 on C19 equatorial; F20 on C19 axial; C23 on N22 axial | 0.069
3: C1-C2-C3-N4 117°; C1-C2-C13-C14 -61°; C21-N22-C23-N24 -149°; N22-C23-N24-H49 46°; C2 on C13 axial; C16 on C15 equatorial; C18 on C19 equatorial; F20 on C19 axial; C23 on N22 axial | 0.083
4: C1-C2-C3-N4 -66°; C1-C2-C13-C14 -48°; C21-N22-C23-N24 66°; N22-C23-N24-H49 65°; C2 on C13 axial; C16 on C15 equatorial; C18 on C19 equatorial; F20 on C19 axial; C23 on N22 equatorial | 0.113